Conformers (calculated, isolated molecules, atoms numbered as in the SMILES, hydrogens last, ±0.4 kJ/mol)

C=CC[C@@H]1O[C@@H]1COC:

conformer: shape, energy above the lowest (kJ/mol)
1: C1-C2-C3-C4 118°; C2-C3-C4-O5 157°; O5-C6-C7-O8 -156°; C6-C7-O8-C9 -176°, 0.00
2: C1-C2-C3-C4 -8°; C2-C3-C4-O5 156°; O5-C6-C7-O8 90°; C6-C7-O8-C9 -69°, 1.93
3: C1-C2-C3-C4 -120°; C2-C3-C4-O5 -73°; O5-C6-C7-O8 -160°; C6-C7-O8-C9 -175°, 2.15
4: C1-C2-C3-C4 -17°; C2-C3-C4-O5 157°; O5-C6-C7-O8 -176°; C6-C7-O8-C9 -180°, 2.34
5: C1-C2-C3-C4 -120°; C2-C3-C4-O5 160°; O5-C6-C7-O8 90°; C6-C7-O8-C9 -180°, 4.41

C=CC[C@@H]1O[C@@H]1F:

1: C1-C2-C3-C4 114°; C2-C3-C4-O5 156°, 0.00
2: C1-C2-C3-C4 -119°; C2-C3-C4-O5 -73°, 0.22
3: C1-C2-C3-C4 10°; C2-C3-C4-O5 -78°, 1.69
4: C1-C2-C3-C4 -10°; C2-C3-C4-O5 164°, 2.69

C=CC[C@@H]1O[C@H]1F:

1: C1-C2-C3-C4 -121°; C2-C3-C4-O5 -73°, 0.00
2: C1-C2-C3-C4 118°; C2-C3-C4-O5 44°, 0.22
3: C1-C2-C3-C4 116°; C2-C3-C4-O5 162°, 0.78
4: C1-C2-C3-C4 -9°; C2-C3-C4-O5 161°, 1.30
5: C1-C2-C3-C4 9°; C2-C3-C4-O5 -77°, 1.42